## Enthalpies of isomers (calculated, gas phase, 298.15 K)

### C2H5ClN2 (±1 kJ/mol)

isomer: relative enthalpy (kJ/mol)
- N=C(N)CCl: 0
- N/C=N\CCl: 27

### C10H10O2S (±1 kJ/mol)

- CC(=O)O/C=C\C=C\c1cccs1: 0
- CC(=O)O/C=C/C=C/c1cccs1: 1
- CC(=O)O/C=C\C=C/c1cccs1: 12
- CC(=O)O/C=C/C=C\c1cccs1: 13

### C10H8F3NO2 (±1.1 kJ/mol)

- O=C(/C=C(\O)c1ccncc1)CC(F)(F)F: 0
- O=C(/C=C(/O)c1ccncc1)CC(F)(F)F: 54

### C12H20N4O (±1.1 kJ/mol)

- CC[C@]1([C@@H](O)c2cncnc2)CCN(CN)C1: 0
- CC[C@]1([C@H](O)c2cncnc2)CCN(CN)C1: 6

### C13H15N (±3 kJ/mol)

- Cc1ccc2ccc(C(C)C)nc2c1: 0
- Cc1ccc2ccc(C(C)C)cc2n1: 1
- CC(C)(C)c1ccc2ccccc2n1: 7
- CCc1ccc2ccc(CC)nc2c1: 7
- Cc1ccc2c(C(C)C)ccnc2c1: 12
- CC(C)(C)c1ccc2cccnc2c1: 16
- CC(C)c1ccc(-c2ccccc2)[nH]1: 41
- C=Cc1c[nH]c2cc(C(C)C)ccc12: 73
- C=Cc1ccc2c(C(C)C)c[nH]c2c1: 74
- CCc1c[nH]c2cc(C3CC3)ccc12: 111
- CCc1ccc2c(C3CC3)c[nH]c2c1: 112
- C#Cc1c(C2CC2)cccc1N(C)C: 342

### C13H17N (±1 kJ/mol)

- C=C(C)[C@H]1CC[C@@H]1c1ccc(N)cc1: 0
- C=C(C)[C@H]1CC[C@H]1c1ccc(N)cc1: 8